**Computed enthalpies of isomers of C10H11ClO2 (isolated molecules, 298.15 K, from a machine-learned potential, ±1 kJ/mol)**

isomer               enthalpy above the lowest of these (kJ/mol)
ClCCO/C=C\Oc1ccccc1  0.0
ClCCO/C=C/Oc1ccccc1  1.4